## Vibrations (computed, isolated molecules, harmonic)

### O=C[C@@]1(COc2cc[nH]c2)CC[C@@H]2SCCC[C@H]2C[C@H]1O, C16H23NO3S

Vibrational wavenumbers, cm⁻¹: 19, 29, 43, 62, 83, 90, 104, 133, 174, 190, 208, 217, 246, 256, 279, 297, 310, 312, 331, 352, 371, 393, 415, 444, 452, 462, 486, 506, 534, 569, 597, 623, 636, 645, 682, 702, 736, 750, 759, 800, 822, 833, 853, 882, 896, 902, 912, 933, 953, 974, 979, 995, 1020, 1032, 1067, 1073, 1077, 1084, 1091, 1103, 1106, 1125, 1132, 1142, 1153, 1166, 1169, 1188, 1210, 1222, 1260, 1263, 1273, 1286, 1290, 1295, 1311, 1317, 1322, 1332, 1345, 1359, 1374, 1386, 1394, 1395, 1398, 1403, 1409, 1433, 1435, 1462, 1470, 1483, 1488, 1492, 1496, 1498, 1505, 1524, 1530, 1628, 1754, 2978, 2990, 3000, 3001, 3011, 3019, 3028, 3029, 3034, 3034, 3040, 3067, 3074, 3078, 3078, 3083, 3088, 3104, 3262, 3280, 3285, 3702, 3762
Zero-point energy: 987.1 kJ/mol
Entropy at 298.15 K (vibrations below 60 cm^-1 counted as 60): 602.5 J/(mol K)
Rotational constants (GHz): 0.538, 0.136, 0.120

### CCCCc1ccccc1, C10H14

Vibrational wavenumbers, cm⁻¹: 24, 77, 78, 118, 212, 245, 283, 344, 386, 410, 518, 589, 629, 711, 737, 764, 794, 827, 858, 909, 933, 934, 986, 1004, 1019, 1034, 1050, 1074, 1083, 1125, 1135, 1173, 1198, 1236, 1238, 1282, 1307, 1334, 1338, 1364, 1364, 1403, 1418, 1488, 1489, 1495, 1507, 1508, 1518, 1534, 1633, 1655, 3017, 3025, 3033, 3034, 3048, 3065, 3085, 3108, 3113, 3166, 3167, 3184, 3193, 3206
Zero-point energy: 561.1 kJ/mol
Entropy at 298.15 K (vibrations below 60 cm^-1 counted as 60): 414.1 J/(mol K)
Rotational constants (GHz): 3.668, 0.562, 0.532

### C=CCN(C)C(=O)CN, C6H12N2O

Vibrational wavenumbers, cm⁻¹: 58, 65, 104, 112, 145, 151, 203, 243, 314, 353, 388, 475, 532, 566, 572, 680, 800, 912, 934, 947, 952, 975, 1000, 1023, 1074, 1131, 1158, 1166, 1192, 1251, 1306, 1323, 1362, 1396, 1410, 1438, 1448, 1467, 1484, 1501, 1512, 1534, 1683, 1695, 1726, 3033, 3036, 3040, 3088, 3093, 3097, 3147, 3160, 3174, 3244, 3502, 3574
Zero-point energy: 478.2 kJ/mol
Entropy at 298.15 K (vibrations below 60 cm^-1 counted as 60): 426.7 J/(mol K)
Rotational constants (GHz): 2.193, 1.227, 0.965

### COC(=O)O/N=C/c1ccco1, C7H7NO4

Vibrational wavenumbers, cm⁻¹: 29, 50, 71, 108, 138, 159, 194, 197, 280, 325, 374, 453, 573, 606, 667, 717, 758, 791, 815, 839, 894, 901, 956, 966, 968, 1005, 1032, 1110, 1127, 1178, 1191, 1229, 1237, 1271, 1290, 1364, 1428, 1483, 1498, 1511, 1525, 1626, 1664, 1852, 3069, 3152, 3154, 3186, 3264, 3276, 3295
Zero-point energy: 363.9 kJ/mol
Entropy at 298.15 K (vibrations below 60 cm^-1 counted as 60): 446.0 J/(mol K)
Rotational constants (GHz): 4.618, 0.328, 0.307